Calculated bond lengths and angles of CSN[C@@H](C(=O)O)c1ccccc1 (gas phase, atoms numbered as in the SMILES, hydrogens last)

{"bond": "C1-S2", "length_angstrom": 1.796}
{"bond": "S2-N3", "length_angstrom": 1.708}
{"bond": "N3-C4", "length_angstrom": 1.456}
{"bond": "C4-C5", "length_angstrom": 1.521}
{"bond": "C5=O6", "length_angstrom": 1.201}
{"bond": "C5-O7", "length_angstrom": 1.346}
{"bond": "C4-C8", "length_angstrom": 1.513}
{"bond": "C8:C9", "length_angstrom": 1.391}
{"bond": "C9:C10", "length_angstrom": 1.392}
{"bond": "C10:C11", "length_angstrom": 1.390}
{"bond": "C11:C12", "length_angstrom": 1.392}
{"bond": "C12:C13", "length_angstrom": 1.389}
{"bond": "C13:C8", "length_angstrom": 1.395}
{"bond": "C1-H14", "length_angstrom": 1.086}
{"bond": "C1-H15", "length_angstrom": 1.090}
{"bond": "C1-H16", "length_angstrom": 1.085}
{"bond": "N3-H17", "length_angstrom": 1.011}
{"bond": "C4-H18", "length_angstrom": 1.094}
{"bond": "O7-H19", "length_angstrom": 0.965}
{"bond": "C9-H20", "length_angstrom": 1.082}
{"bond": "C10-H21", "length_angstrom": 1.081}
{"bond": "C11-H22", "length_angstrom": 1.081}
{"bond": "C12-H23", "length_angstrom": 1.081}
{"bond": "C13-H24", "length_angstrom": 1.082}

{"angle": "C1-S2-N3", "value_degrees": 100.2}
{"angle": "S2-N3-C4", "value_degrees": 114.8}
{"angle": "N3-C4-C5", "value_degrees": 109.6}
{"angle": "N3-C4-C8", "value_degrees": 109.6}
{"angle": "C5-C4-C8", "value_degrees": 108.7}
{"angle": "C4-C5-O6", "value_degrees": 126.3}
{"angle": "C4-C5-O7", "value_degrees": 110.3}
{"angle": "O6-C5-O7", "value_degrees": 123.3}
{"angle": "C4-C8-C9", "value_degrees": 120.6}
{"angle": "C4-C8-C13", "value_degrees": 119.7}
{"angle": "C9-C8-C13", "value_degrees": 119.7}
{"angle": "C8-C9-C10", "value_degrees": 120.2}
{"angle": "C9-C10-C11", "value_degrees": 120.0}
{"angle": "C10-C11-C12", "value_degrees": 119.9}